Distorted molecules, calculated positions (Å), displacements from the relaxed shape (Å), forces (eV/Å, ±0.009) and work on the way back, half of force times distance (eV). Atoms in the order of the SMILES, hydrogens last

COCC(=O)C(O)O

atom  x (Å)  y (Å)  z (Å)  dx (Å)  dy (Å)  dz (Å)  Fx (eV/Å)  Fy (eV/Å)  Fz (eV/Å)  work (eV)
C1    0.23   -2.33  1.04   0.00    0.00    0.00    0.03       0.04       -0.03      0.00
O2    -0.31  -1.10  0.62   0.00    0.00    0.00    -0.15      -0.01      0.16       0.00
C3    0.08   -0.78  -0.69  0.00    0.00    0.00    -5.75      0.10       0.39       0.00
C4    -0.37  0.61   -1.02  0.00    0.00    0.00    -0.13      0.02       0.00       0.00
O5    -0.67  0.94   -2.15  0.00    0.00    0.00    0.01       0.02       -0.01      0.00
C6    -0.35  1.66   0.10   0.00    0.00    0.00    -0.02      -0.01      0.00       0.00
O7    1.02   1.79   0.38   0.00    0.00    0.00    0.00       0.01       0.00       0.00
O8    -0.94  2.83   -0.33  0.00    0.00    0.00    0.01       0.00       -0.01      0.00
H9    1.33   -2.29  1.04   0.00    0.00    0.00    0.00       -0.03      0.01       0.00
H10   -0.10  -3.15  0.40   0.00    0.00    0.00    -0.01      -0.01      0.00       0.00
H11   -0.12  -2.51  2.05   0.00    0.00    0.00    0.00       -0.01      0.01       0.00
H12   -0.35  -1.48  -1.42  0.00    0.00    0.00    -0.11      0.02       0.00       0.00
H13   1.04   -0.80  -0.78  -0.13   0.00    0.01    6.09       -0.13      -0.51      0.40
H14   -0.90  1.31   0.97   0.00    0.00    0.00    0.01       0.00       -0.01      0.00
H15   1.11   2.43   1.09   0.00    0.00    0.00    0.01       -0.01      -0.01      0.00
H16   -0.85  2.85   -1.29  0.00    0.00    0.00    -0.01      0.01       0.00       0.00

Sum of the work: 0.40 eV. Energy above the relaxed shape: 0.35 eV

O/C(=C/c1ccccc1)Cc1ccco1

atom  x (Å)  y (Å)  z (Å)  dx (Å)  dy (Å)  dz (Å)  Fx (eV/Å)  Fy (eV/Å)  Fz (eV/Å)  work (eV)
O1    -2.93  -0.76  0.86   0.00    0.00    0.00    0.19       0.12       -0.18      0.00
C2    -1.58  -0.74  0.61   0.00    0.00    0.00    0.08       0.20       0.21       0.00
C3    -1.01  -1.50  -0.34  0.00    0.00    0.00    -4.87      -1.29      0.58       0.00
C4    0.25   -1.78  -0.69  -0.16   -0.23   0.01    7.24       9.57       0.03       1.68
C5    0.99   -2.78  -1.03  0.00    0.00    0.00    -0.56      -4.95      -0.71      0.00
C6    2.33   -2.87  -1.37  0.00    0.00    0.00    1.26       0.98       -0.17      0.00
C7    3.12   -1.73  -1.39  0.00    0.00    0.00    -0.06      -1.42      -0.17      0.00
C8    2.56   -0.50  -1.09  0.00    0.00    0.00    -1.57      0.58       0.48       0.00
C9    1.21   -0.40  -0.76  0.00    0.00    0.00    -0.99      -2.77      0.01       0.00
C10   -0.88  0.18   1.55   0.00    0.00    0.00    0.05       -0.07      0.03       0.00
C11   -1.03  1.61   1.16   0.00    0.00    0.00    -0.01      0.01       -0.03      0.00
C12   -1.53  2.24   0.07   0.00    0.00    0.00    0.00       0.01       0.03       0.00
C13   -1.36  3.64   0.31   0.00    0.00    0.00    0.01       -0.01      0.00       0.00
C14   -0.77  3.75   1.52   0.00    0.00    0.00    -0.01      0.00       0.00       0.00
O15   -0.55  2.52   2.06   0.00    0.00    0.00    0.00       -0.02      0.00       0.00
H16   -3.35  -1.34  0.22   0.00    0.00    0.00    -0.01      -0.06      -0.03      0.00
H17   -1.66  -2.19  -0.88  0.00    0.00    0.00    -0.85      0.03       0.18       0.00
H18   0.37   -3.67  -1.01  0.00    0.00    0.00    0.43       -0.92      -0.24      0.00
H19   2.76   -3.83  -1.61  0.00    0.00    0.00    -0.09      0.03       0.03       0.00
H20   4.17   -1.80  -1.65  0.00    0.00    0.00    0.00       -0.03      -0.01      0.00
H21   3.16   0.40   -1.13  0.00    0.00    0.00    -0.03      0.05       0.00       0.00
H22   0.77   0.57   -0.56  0.00    0.00    0.00    -0.18      -0.07      0.00       0.00
H23   0.18   -0.09  1.61   0.00    0.00    0.00    0.00       0.00       -0.02      0.00
H24   -1.31  0.03   2.54   0.00    0.00    0.00    -0.01      0.00       0.02       0.00
H25   -1.97  1.76   -0.78  0.00    0.00    0.00    0.00       0.00       -0.02      0.00
H26   -1.64  4.46   -0.34  0.00    0.00    0.00    0.00       0.00       0.00       0.00
H27   -0.45  4.59   2.11   0.00    0.00    0.00    0.00       0.00       0.00       0.00

Sum of the work: 1.68 eV. Energy above the relaxed shape: 1.92 eV

C#CCCSSCOC(F)(F)F

atom  x (Å)  y (Å)  z (Å)  dx (Å)  dy (Å)  dz (Å)  Fx (eV/Å)  Fy (eV/Å)  Fz (eV/Å)  work (eV)
C1    2.30   -3.39  0.20   -0.06   0.00    -0.07   12.47      -4.10      3.08       0.48
C2    1.26   -3.00  -0.02  -0.01   -0.04   0.01    -9.16      4.04       -1.91      0.04
C3    -0.11  -2.39  -0.32  -0.07   0.03    0.02    3.70       -0.25      0.08       0.13
C4    -0.49  -1.23  0.77   -0.03   0.15    0.08    5.96       -6.41      -0.33      0.58
S5    -1.95  -0.80  0.28   0.15    -0.12   -0.08   -6.94      2.93       -0.39      0.68
S6    -1.86  0.33   -1.45  -0.05   -0.04   -0.09   1.03       -0.49      0.39       0.03
C7    -1.30  1.86   -0.82  -0.04   -0.10   -0.09   1.44       -1.47      4.47       0.16
O8    0.15   1.83   -0.21  0.06    -0.01   0.04    -2.39      -3.58      -2.33      0.10
C9    0.64   2.87   0.29   0.05    -0.10   0.02    -8.45      6.04       -1.59      0.53
F10   0.62   4.00   -0.62  -0.01   0.03    0.00    -0.68      -1.28      0.92       0.02
F11   1.77   2.78   0.59   -0.06   0.06    -0.08   8.48       -1.24      3.26       0.42
F12   -0.17  3.37   1.40   -0.06   -0.04   0.08    1.47       -0.82      -1.58      0.09
H13   3.47   -3.71  0.51   0.15    0.06    0.00    -4.21      0.99       -1.22      0.29
H14   -0.70  -3.29  -0.41  0.08    -0.07   -0.04   -1.23      0.35       0.32       0.07
H15   0.03   -1.93  -1.31  0.05    0.03    0.02    -0.47      -0.07      0.40       0.01
H16   0.38   -0.64  0.76   0.12    -0.07   0.01    0.55       1.57       0.03       0.02
H17   -0.36  -1.89  1.68   0.20    -0.06   0.00    -1.26      1.28       -0.44      0.16
H18   -1.28  2.60   -1.48  0.02    -0.05   0.09    0.20       2.87       -3.47      0.23
H19   -1.85  2.23   0.03   0.06    -0.05   -0.04   -0.51      -0.35      0.31       0.01

Sum of the work: 4.06 eV. Energy above the relaxed shape: 3.96 eV

C=CCC[C@H](C#N)CC#N

atom  x (Å)  y (Å)  z (Å)  dx (Å)  dy (Å)  dz (Å)  Fx (eV/Å)  Fy (eV/Å)  Fz (eV/Å)  work (eV)
C1    2.71   -0.61  0.62   -0.03   -0.02   0.00    1.39       -0.16      -1.17      0.02
C2    1.78   0.13   1.19   0.01    0.00    0.03    -0.39      0.02       -0.56      0.01
C3    1.04   1.18   0.46   0.00    -0.05   0.00    0.12       2.71       -0.49      0.07
C4    -0.45  0.94   0.27   0.00    0.03    0.01    0.11       -0.81      -0.87      0.02
C5    -0.66  -0.29  -0.63  0.01    0.03    -0.01   -0.88      -1.03      0.91       0.02
C6    -0.12  -0.10  -1.96  -0.01   0.00    0.00    -0.01      -0.04      0.50       0.00
N7    0.32   0.08   -3.01  -0.01   -0.02   0.00    0.24       0.10       -0.68      0.00
C8    -2.18  -0.67  -0.77  -0.03   0.02    -0.01   1.30       -1.24      -0.05      0.03
C9    -2.75  -0.98  0.53   -0.02   0.05    -0.01   -1.14      -1.24      3.42       0.04
N10   -3.14  -1.29  1.62   0.02    0.00    0.04    1.18       1.05       -3.44      0.06
H11   3.26   -1.37  1.15   0.03    0.01    -0.02   -0.10      -0.09      0.13       0.00
H12   3.07   -0.39  -0.41  -0.01   0.01    -0.02   -0.46      -0.23      0.74       0.01
H13   1.48   -0.06  2.18   0.03    0.02    0.00    -0.27      -0.21      1.00       0.01
H14   1.12   2.15   1.03   0.01    0.00    -0.01   0.07       -0.89      -0.38      0.00
H15   1.52   1.42   -0.53  0.02    -0.01   -0.02   -0.45      -0.48      0.90       0.01
H16   -0.94  0.72   1.21   -0.03   0.01    -0.02   -0.07      0.04       0.32       0.00
H17   -0.96  1.79   -0.20  0.00    0.03    -0.02   0.26       0.08       0.18       0.00
H18   -0.19  -1.17  -0.16  -0.06   0.00    0.03    0.02       0.60       -0.42      0.01
H19   -2.68  0.16   -1.18  0.03    0.01    0.00    -0.91      1.10       -0.70      0.01
H20   -2.28  -1.54  -1.47  0.00    -0.01   -0.04   -0.03      0.72       0.66       0.02

Sum of the work: 0.32 eV. Energy above the relaxed shape: 0.32 eV

N#CC/C=C(\CO)C1CC1

atom  x (Å)  y (Å)  z (Å)  dx (Å)  dy (Å)  dz (Å)  Fx (eV/Å)  Fy (eV/Å)  Fz (eV/Å)  work (eV)
N1    1.79   -2.08  -2.57  0.01    0.09    -0.08   12.52      -23.83     -2.04      0.93
C2    1.32   -1.19  -2.49  0.04    -0.06   -0.02   -13.88     26.33      2.47       1.09
C3    0.53   0.22   -2.36  -0.09   0.04    -0.01   5.26       -1.66      1.86       0.28
C4    -0.31  0.21   -1.10  -0.01   0.00    0.05    -1.99      1.39       -4.97      0.11
C5    0.08   -0.01  0.10   0.00    0.02    -0.01   2.12       -2.02      2.97       0.04
C6    1.50   -0.38  0.56   0.00    0.01    0.08    2.01       -0.70      -4.63      0.19
O7    1.76   -1.81  0.77   0.13    -0.04   0.01    -1.31      0.61       -2.29      0.11
C8    -0.85  -0.07  1.21   0.02    -0.04   -0.04   -1.28      0.91       2.22       0.08
C9    -1.05  1.26   1.99   0.05    0.01    -0.02   -1.54      -2.48      0.83       0.06
C10   -2.17  0.60   1.19   0.04    -0.04   0.00    1.96       0.79       0.18       -0.02
H11   0.04   0.24   -3.29  -0.02   -0.12   -0.02   -0.83      0.82       -0.79      0.03
H12   1.45   1.02   -2.22  0.05    0.08    0.07    -2.46      -1.75      -0.83      0.16
H13   -1.35  0.51   -1.37  -0.01   0.11    0.00    0.76       -0.52      0.79       0.03
H14   1.68   0.12   1.45   -0.08   -0.01   0.05    0.48       0.62       1.80       -0.02
H15   2.34   0.05   -0.28  0.14    0.13    0.01    -2.25      -1.03      2.21       0.21
H16   1.56   -2.26  -0.13  -0.06   -0.02   -0.05   0.61       1.15       2.22       0.09
H17   -0.84  -0.94  1.86   -0.04   -0.02   0.00    0.49       0.00       -0.29      0.01
H18   -0.60  2.12   1.62   0.04    -0.02   0.01    0.53       1.16       -0.60      0.00
H19   -1.23  1.21   3.07   -0.06   0.01    -0.02   0.53       0.03       -0.23      0.01
H20   -3.00  0.20   1.65   0.02    0.04    -0.07   -1.12      -0.84      1.12       0.07
H21   -2.41  1.12   0.35   0.08    -0.02   0.06    -0.61      1.01       -2.01      0.09

Sum of the work: 3.55 eV. Energy above the relaxed shape: 3.40 eV